Relaxed molecules, calculated positions (Å). Atoms in the order of the SMILES, hydrogens last

**O=C(/C=C\[C@@H]1CO1)COC(F)(F)F**

atom x y z
O1 0.31 0.01 -1.82
C2 -0.40 0.34 -0.89
C3 -0.57 -0.43 0.35
C4 0.25 -1.42 0.73
C5 1.45 -1.91 0.03
C6 1.66 -3.36 -0.07
O7 2.38 -2.60 0.88
C8 -1.24 1.60 -1.07
O9 -1.76 2.14 0.14
C10 -0.96 3.04 0.74
F11 -0.84 4.16 0.04
F12 0.27 2.57 0.93
F13 -1.49 3.33 1.92
H14 -1.39 -0.15 1.00
H15 0.04 -1.94 1.66
H16 1.89 -1.28 -0.72
H17 2.25 -3.74 -0.90
H18 0.92 -4.04 0.34
H19 -0.66 2.34 -1.62
H20 -2.11 1.34 -1.67

**O=C(/C=C/CCl)OCC(F)F**

atom x y z
O1 -0.37 -0.86 1.17
C2 -0.33 -0.09 0.24
C3 -0.06 -0.44 -1.16
C4 0.17 -1.71 -1.49
C5 0.46 -2.24 -2.85
Cl6 0.42 -1.02 -4.13
O7 -0.53 1.24 0.37
C8 -0.84 1.68 1.69
C9 0.41 1.78 2.54
F10 1.25 2.70 2.01
F11 0.03 2.23 3.76
H12 -0.07 0.35 -1.89
H13 0.16 -2.45 -0.69
H14 -0.27 -3.00 -3.11
H15 1.44 -2.70 -2.87
H16 -1.27 2.67 1.58
H17 -1.54 1.00 2.17
H18 0.94 0.85 2.65